Distorted molecules, calculated positions (bohr) and forces (hartree/bohr, ±0.00018). Atoms in the order of the SMILES, hydrogens last

N#Cc1ccc(C#CC[N+](=O)[O-])cc1

Energy above the relaxed shape: 0.0141 hartree

atom x y z Fx Fy Fz
N1 8.031 5.371 4.999 0.0222 0.0141 0.0132
C2 6.400 4.247 4.127 -0.0281 -0.0157 -0.0201
C3 4.336 2.910 2.930 0.0277 0.0185 -0.0068
C4 3.968 3.006 0.368 0.0051 0.0082 -0.0291
C5 2.003 1.673 -0.785 0.0082 0.0106 0.0030
C6 0.368 0.263 0.701 0.0047 0.0012 0.0242
C7 -1.667 -1.054 -0.432 0.0239 0.0141 0.0157
C8 -3.345 -2.201 -1.380 -0.0337 -0.0270 -0.0245
C9 -5.399 -3.584 -2.621 0.0015 0.0220 0.0089
N10 -5.167 -3.491 -5.389 0.0095 0.0120 -0.0349
O11 -4.024 -5.167 -6.447 0.0102 -0.0231 0.0070
O12 -6.036 -1.712 -6.562 -0.0119 0.0135 0.0132
C13 0.770 0.172 3.389 -0.0163 -0.0090 -0.0487
C14 2.758 1.484 4.337 -0.0080 -0.0186 0.0921
H15 5.228 4.154 -0.782 -0.0032 -0.0034 0.0016
H16 1.750 1.836 -2.810 -0.0013 -0.0029 0.0025
H17 -5.438 -5.534 -2.185 0.0011 -0.0183 0.0094
H18 -7.172 -2.677 -2.205 -0.0073 0.0006 0.0031
H19 -0.493 -0.997 4.471 0.0012 0.0016 0.0065
H20 3.097 1.393 6.482 -0.0054 0.0016 -0.0364

CCc1ccc(CO)[nH]1

Energy above the relaxed shape: 0.1635 hartree

atom x y z Fx Fy Fz
C1 -3.945 2.718 -2.921 0.1112 -0.0172 0.0779
C2 -1.913 0.879 -3.963 -0.0738 -0.1221 0.0800
C3 -0.693 -0.735 -1.744 0.0318 0.0292 0.0601
C4 -0.885 -3.183 -0.677 0.0660 0.1340 0.0121
C5 0.941 -3.255 1.348 -0.0806 -0.1108 -0.0386
C6 1.997 -1.142 1.700 0.0797 0.1014 0.0300
C7 3.987 -0.196 3.367 -0.0550 -0.0405 0.1515
O8 2.834 1.785 5.195 0.1389 0.0427 -0.0845
N9 1.102 0.583 0.145 -0.0923 -0.0399 -0.1071
H10 -2.731 4.120 -1.776 -0.0215 -0.0115 -0.0158
H11 -5.033 1.826 -1.463 -0.0195 -0.0039 -0.0091
H12 -4.523 3.618 -4.437 -0.0553 0.0456 -0.0643
H13 -3.058 -0.976 -4.756 0.0301 0.0524 -0.0041
H14 -0.467 1.566 -5.013 0.0342 0.0231 -0.0416
H15 -1.783 -4.436 -1.657 -0.0527 -0.0858 -0.0421
H16 1.063 -4.976 2.236 0.0173 -0.0301 0.0293
H17 4.361 -1.580 5.199 0.0050 0.0141 -0.0651
H18 5.685 0.597 2.755 0.0182 0.0141 -0.0172
H19 1.387 1.551 5.942 -0.1087 -0.0399 0.0419
H20 1.452 2.279 -0.382 0.0269 0.0451 0.0068

C#C[C@@H](C=O)CS(C)(=O)=O

Energy above the relaxed shape: 0.0825 hartree

atom x y z Fx Fy Fz
C1 2.997 5.641 -2.294 0.0609 0.2381 -0.0663
C2 2.451 3.728 -1.595 -0.0497 -0.2480 0.0756
C3 1.932 0.968 -0.782 -0.0936 0.1392 0.0747
C4 2.400 0.970 2.052 0.0356 -0.0493 0.0689
O5 0.995 0.336 3.885 0.0342 0.0333 -0.0749
C6 -0.883 0.624 -1.143 -0.0159 -0.0302 -0.0525
S7 -1.680 -2.685 -0.923 0.1538 -0.0392 0.0302
C8 -3.117 -3.210 1.817 -0.0479 -0.0073 0.0603
O9 0.812 -4.143 -0.586 -0.0631 0.0469 -0.0151
O10 -3.185 -3.319 -2.954 -0.0534 -0.0148 -0.0587
H11 3.463 7.645 -2.587 -0.0055 -0.0266 -0.0025
H12 2.973 -0.230 -1.702 0.0598 -0.0711 -0.0493
H13 4.573 1.122 2.470 -0.0359 0.0076 -0.0025
H14 -1.382 1.055 -3.175 0.0036 -0.0052 0.0215
H15 -2.282 1.536 0.002 0.0064 0.0160 0.0135
H16 -2.081 -2.607 3.504 0.0038 -0.0005 -0.0120
H17 -4.936 -2.253 1.847 -0.0028 0.0049 -0.0015
H18 -3.613 -5.223 2.035 0.0098 0.0063 -0.0094

CC(=O)CCSSCC(C)=O

Energy above the relaxed shape: 0.2865 hartree

atom x y z Fx Fy Fz
C1 0.762 -3.510 4.383 0.0367 0.0320 -0.0227
C2 0.306 -3.955 1.358 -0.3147 0.4125 0.3532
O3 1.203 -5.398 0.491 0.2664 -0.4122 -0.2962
C4 -2.371 -2.386 0.487 0.0354 -0.0052 0.1444
C5 -2.582 -3.136 -1.923 -0.0419 0.0649 -0.1799
S6 0.215 -0.907 -3.890 0.0002 -0.0594 0.0228
S7 -1.207 2.386 -4.281 -0.0314 0.0375 -0.0192
C8 -1.118 4.193 -1.331 0.0002 -0.0866 0.0239
C9 1.346 3.746 -0.293 0.1306 -0.0395 0.0446
C10 4.189 4.290 -1.672 -0.2292 0.0223 -0.1488
O11 1.897 2.433 1.601 -0.0511 0.0205 -0.0191
H12 1.481 -1.472 4.223 -0.0054 -0.0253 0.0157
H13 -0.763 -3.557 5.846 0.0078 -0.0044 -0.0226
H14 2.409 -4.808 4.788 -0.0203 0.0157 0.0045
H15 -2.510 -0.375 1.421 0.0107 -0.0344 -0.0380
H16 -3.949 -3.363 1.540 0.0170 -0.0005 0.0017
H17 -2.236 -5.039 -2.774 -0.0035 0.0167 0.0214
H18 -4.318 -2.015 -2.825 0.0319 -0.0361 0.0049
H19 -2.514 3.555 0.009 -0.0052 -0.0093 0.0034
H20 -1.642 5.927 -1.737 -0.0131 0.0907 -0.0291
H21 4.044 2.949 -3.158 0.0216 -0.0200 -0.0049
H22 3.565 6.004 -2.590 0.0256 0.0184 -0.0050
H23 5.243 4.349 -0.322 0.1318 0.0015 0.1450